Bonds broken and formed (calculated, isolated molecules, 298.15 K, bond dissociation enthalpies in kJ/mol, from a machine-learned potential, ±2 kJ/mol)

CC(=O)OCC(N)CC(=O)O + methane (C) → methyl acetate (COC(C)=O) + CC(N)CC(=O)O; broken O-C in CC(=O)OCC(N)CC(=O)O 375.7, C-H in methane (C) 438.0; formed O-C in methyl acetate (COC(C)=O) 364.8, C-H in CC(N)CC(=O)O 428.9; ΔH 813.7 - 793.7 = 20.0 kJ/mol

C#CC(C)(C)CBr + ammonia (N) → methylamine (CN) + C#CC(C)CBr; broken C-C in C#CC(C)(C)CBr 317.2, N-H in ammonia (N) 448.6; formed C-N in methylamine (CN) 352.4, C-H in C#CC(C)CBr 358.0; ΔH 765.8 - 710.4 = 55.4 kJ/mol

C=CCC=CC(=O)CC(=O)O + methane (C) → CCC=CC(=O)CC(=O)O + ethylene (C=C); broken C-C in C=CCC=CC(=O)CC(=O)O 350.5, C-H in methane (C) 438.0; formed C-C in CCC=CC(=O)CC(=O)O 307.1, C-H in ethylene (C=C) 462.1; ΔH 788.5 - 769.2 = 19.3 kJ/mol